Electron affinities of radicals, computed (gas phase, 298.15 K, ±0.5 kcal/mol):

radical: anion, electron affinity (kcal/mol)
[CH2]C(=O)CC(=S)CO: [CH2-]C(=O)CC(=S)CO, 65.2
CC(=O)[CH]C(=S)CO: CC(=O)[CH-]C(=S)CO, 72.5